Conformers, calculated (gas phase, atoms numbered as in the SMILES, hydrogens last, machine-learned potential, ±0.1 kcal/mol)

CCC(=N)CCO

conformer: shape | relative energy (kcal/mol)
1: C1-C2-C3-N4 122°; C2-C3-C5-C6 -167°; C3-C5-C6-O7 -65°; C5-C6-O7-H18 62°; hydrogen bond O7-H···N4 2.06 Å | 0.00
2: C1-C2-C3-N4 -101°; C2-C3-C5-C6 -168°; C3-C5-C6-O7 -64°; C5-C6-O7-H18 62°; hydrogen bond O7-H···N4 2.07 Å | 0.03
3: C1-C2-C3-N4 -102°; C2-C3-C5-C6 178°; C3-C5-C6-O7 63°; C5-C6-O7-H18 -65°; hydrogen bond O7-H···N4 2.10 Å | 0.13
4: C1-C2-C3-N4 -99°; C2-C3-C5-C6 -174°; C3-C5-C6-O7 180°; C5-C6-O7-H18 179° | 3.56
5: C1-C2-C3-N4 -101°; C2-C3-C5-C6 90°; C3-C5-C6-O7 -175°; C5-C6-O7-H18 -67° | 4.55

CCC(=N)CN

1: C1-C2-C3-N4 5°; C2-C3-C5-N6 -171°; C3-C5-N6-H15 -161°; hydrogen bond N4-H···N6 2.22 Å | 0.00
2: C1-C2-C3-N4 -1°; C2-C3-C5-N6 -180°; C3-C5-N6-H15 60° | 0.33
3: C1-C2-C3-N4 -94°; C2-C3-C5-N6 -169°; C3-C5-N6-H15 79°; hydrogen bond N4-H···N6 2.23 Å | 0.71
4: C1-C2-C3-N4 -104°; C2-C3-C5-N6 174°; C3-C5-N6-H15 -80°; hydrogen bond N4-H···N6 2.21 Å | 0.86
5: C1-C2-C3-N4 93°; C2-C3-C5-N6 172°; C3-C5-N6-H15 47° | 1.06

CCC(=N)Cc1ccc(Cl)cc1

1: C1-C2-C3-N4 2°; C2-C3-C5-C6 73°; C3-C5-C6-C7 -114° | 0.00
2: C1-C2-C3-N4 -98°; C2-C3-C5-C6 -175°; C3-C5-C6-C7 -88° | 0.83
3: C1-C2-C3-N4 -112°; C2-C3-C5-C6 69°; C3-C5-C6-C7 64° | 0.89
4: C1-C2-C3-N4 108°; C2-C3-C5-C6 -72°; C3-C5-C6-C7 -65° | 0.91
5: C1-C2-C3-N4 -78°; C2-C3-C5-C6 -64°; C3-C5-C6-C7 109° | 1.21

CCC(=N)P(C)C

1: C1-C2-C3-N4 -121°; C2-C3-P5-C6 159° | 0.00
2: C1-C2-C3-N4 90°; C2-C3-P5-C6 -74° | 0.18
3: C1-C2-C3-N4 101°; C2-C3-P5-C6 -172° | 0.18
4: C1-C2-C3-N4 81°; C2-C3-P5-C6 37° | 1.42
5: C1-C2-C3-N4 -94°; C2-C3-P5-C6 3° | 1.79